Calculated isomers of C13H14O4 (gas phase, 298.15 K, machine-learned potential, ±0.7 kcal/mol)

isomer: ΔH relative to the lowest isomer listed (kcal/mol)
C=C(C=O)c1ccc(CO)cc1OCC(C)=O: 26.4
C=C[C@@H](OC(=O)Cc1ccccc1)C(=O)OC: 0.0